# Bonds broken and formed (calculated, isolated molecules, 298.15 K, bond dissociation enthalpies in kcal/mol, from a machine-learned potential, ±0.6 kcal/mol)

CC(=O)Nc1nc(C(C)C)cs1 + chloromethane, CCl → methane, C + CC(=O)Nc1nc(C(C)(C)Cl)cs1; broken H-C in CC(=O)Nc1nc(C(C)C)cs1 86.0, C-Cl in chloromethane, CCl 83.6; formed H-C in methane, C 104.7, C-Cl in CC(=O)Nc1nc(C(C)(C)Cl)cs1 72.7; ΔH 169.6 - 177.4 = -7.8 kcal/mol

CC(=O)Nc1ccc(C2CC2)o1 + hydrogen, [H][H] → O=CNc1ccc(C2CC2)o1 + methane, C; broken C-C in CC(=O)Nc1ccc(C2CC2)o1 89.2, H-H in hydrogen, [H][H] 104.1; formed C-H in O=CNc1ccc(C2CC2)o1 94.9, C-H in methane, C 104.7; ΔH 193.3 - 199.6 = -6.3 kcal/mol